Bond strengths, calculated (isolated molecules, 298.15 K, from a machine-learned potential, ±2 kJ/mol)

**O=Cc1cccc(C=CCCc2ccccc2)c1**

bond: radicals formed | bond dissociation enthalpy (kJ/mol)
- C-C: formyl radical, [CH]=O + [c]1cccc(C=CCCc2ccccc2)c1 | 415
- C-C: O=Cc1c[c]ccc1 + [CH]=CCCc1ccccc1 | 491
- C-C: [CH]=Cc1cccc(C=O)c1 + [CH2]Cc1ccccc1 | 427
- C-C: [CH2]C=Cc1cccc(C=O)c1 + benzyl radical, [CH2]c1ccccc1 | 247
- C-C: [CH2]CC=Cc1cccc(C=O)c1 + phenyl radical, [c]1ccccc1 | 433
- C-H: O=[C]c1cccc(C=CCCc2ccccc2)c1 + hydrogen atom, [H] | 380
- C-H: O=Cc1[c]ccc(C=CCCc2ccccc2)c1 + hydrogen atom, [H] | 476
- C-H: O=Cc1c[c]cc(C=CCCc2ccccc2)c1 + hydrogen atom, [H] | 471
- C-H: O=Cc1cc[c]c(C=CCCc2ccccc2)c1 + hydrogen atom, [H] | 470
- C-H: O=Cc1cccc([C]=CCCc2ccccc2)c1 + hydrogen atom, [H] | 426
- C-H: O=Cc1cccc(C=[C]CCc2ccccc2)c1 + hydrogen atom, [H] | 451
- C-H: O=Cc1cccc(C=C[CH]Cc2ccccc2)c1 + hydrogen atom, [H] | 343
- C-H: O=Cc1cccc(C=CC[CH]c2ccccc2)c1 + hydrogen atom, [H] | 371
- C-H: O=Cc1cccc(C=CCCc2[c]cccc2)c1 + hydrogen atom, [H] | 470
- C-H: O=Cc1cccc(C=CCCc2c[c]ccc2)c1 + hydrogen atom, [H] | 471
- C-H: O=Cc1cccc(C=CCCc2cc[c]cc2)c1 + hydrogen atom, [H] | 472
- C-H: O=Cc1[c]c(C=CCCc2ccccc2)ccc1 + hydrogen atom, [H] | 472

**O=Cc1cccc(C=CCCl)c1**

- C-C: formyl radical, [CH]=O + ClCC=Cc1c[c]ccc1 | 414
- C-C: O=Cc1c[c]ccc1 + [CH]=CCCl | 491
- C-C: [CH]=Cc1cccc(C=O)c1 + [CH2]Cl | 415
- C-Cl: [CH2]C=Cc1cccc(C=O)c1 + chlorine atom, [Cl] | 272
- C-H: O=[C]c1cccc(C=CCCl)c1 + hydrogen atom, [H] | 381
- C-H: O=Cc1[c]ccc(C=CCCl)c1 + hydrogen atom, [H] | 476
- C-H: O=Cc1c[c]cc(C=CCCl)c1 + hydrogen atom, [H] | 473
- C-H: O=Cc1cc[c]c(C=CCCl)c1 + hydrogen atom, [H] | 470
- C-H: O=Cc1cccc([C]=CCCl)c1 + hydrogen atom, [H] | 438
- C-H: O=Cc1cccc(C=[C]CCl)c1 + hydrogen atom, [H] | 454
- C-H: O=Cc1cccc(C=C[CH]Cl)c1 + hydrogen atom, [H] | 334
- C-H: O=Cc1[c]c(C=CCCl)ccc1 + hydrogen atom, [H] | 473

**O=Cc1cccc(C=CCF)c1**

- C-C: formyl radical, [CH]=O + FCC=Cc1c[c]ccc1 | 415
- C-C: O=Cc1c[c]ccc1 + [CH]=CCF | 491
- C-C: [CH]=Cc1cccc(C=O)c1 + [CH2]F | 427
- C-F: [CH2]C=Cc1cccc(C=O)c1 + fluorine atom, [F] | 388
- C-H: O=[C]c1cccc(C=CCF)c1 + hydrogen atom, [H] | 381
- C-H: O=Cc1[c]ccc(C=CCF)c1 + hydrogen atom, [H] | 476
- C-H: O=Cc1c[c]cc(C=CCF)c1 + hydrogen atom, [H] | 473
- C-H: O=Cc1cc[c]c(C=CCF)c1 + hydrogen atom, [H] | 471
- C-H: O=Cc1cccc([C]=CCF)c1 + hydrogen atom, [H] | 439
- C-H: O=Cc1cccc(C=[C]CF)c1 + hydrogen atom, [H] | 461
- C-H: O=Cc1cccc(C=C[CH]F)c1 + hydrogen atom, [H] | 334
- C-H: O=Cc1[c]c(C=CCF)ccc1 + hydrogen atom, [H] | 472

**O=Cc1cccc(C=CCS)c1**

- C-C: formyl radical, [CH]=O + SCC=Cc1c[c]ccc1 | 414
- C-C: O=Cc1c[c]ccc1 + [CH]=CCS | 491
- C-C: [CH]=Cc1cccc(C=O)c1 + [CH2]S | 399
- C-S: [CH2]C=Cc1cccc(C=O)c1 + sulfanyl radical, [SH] | 235
- C-H: O=[C]c1cccc(C=CCS)c1 + hydrogen atom, [H] | 381
- C-H: O=Cc1[c]ccc(C=CCS)c1 + hydrogen atom, [H] | 476
- C-H: O=Cc1c[c]cc(C=CCS)c1 + hydrogen atom, [H] | 473
- C-H: O=Cc1cc[c]c(C=CCS)c1 + hydrogen atom, [H] | 470
- C-H: O=Cc1cccc([C]=CCS)c1 + hydrogen atom, [H] | 437
- C-H: O=Cc1cccc(C=[C]CS)c1 + hydrogen atom, [H] | 451
- C-H: O=Cc1cccc(C=C[CH]S)c1 + hydrogen atom, [H] | 330
- S-H: O=Cc1cccc(C=CC[S])c1 + hydrogen atom, [H] | 367
- C-H: O=Cc1[c]c(C=CCS)ccc1 + hydrogen atom, [H] | 473

**O=[N+]([O-])CC=Cc1cccc(C(F)(F)F)c1**

- C-C: [CH2][N+](=O)[O-] + [CH]=Cc1cccc(C(F)(F)F)c1 | 420
- C-C: [CH]=CC[N+](=O)[O-] + FC(F)(F)c1c[c]ccc1 | 492
- C-C: O=[N+]([O-])CC=Cc1c[c]ccc1 + F[C](F)F | 461
- C-F: O=[N+]([O-])CC=Cc1cccc([C](F)F)c1 + fluorine atom, [F] | 498
- C-H: O=[N+]([O-])[CH]C=Cc1cccc(C(F)(F)F)c1 + hydrogen atom, [H] | 333
- C-H: O=[N+]([O-])C[C]=Cc1cccc(C(F)(F)F)c1 + hydrogen atom, [H] | 465
- C-H: O=[N+]([O-])CC=[C]c1cccc(C(F)(F)F)c1 + hydrogen atom, [H] | 440
- C-H: O=[N+]([O-])CC=Cc1[c]ccc(C(F)(F)F)c1 + hydrogen atom, [H] | 472
- C-H: O=[N+]([O-])CC=Cc1c[c]cc(C(F)(F)F)c1 + hydrogen atom, [H] | 475
- C-H: O=[N+]([O-])CC=Cc1cc[c]c(C(F)(F)F)c1 + hydrogen atom, [H] | 480
- C-H: O=[N+]([O-])CC=Cc1[c]c(C(F)(F)F)ccc1 + hydrogen atom, [H] | 479
- C-N: O=[N+][O-] + [CH2]C=Cc1cccc(C(F)(F)F)c1 | 172

**O=[N+]([O-])CC=Cc1cccc(CO)c1**

- C-C: [CH2][N+](=O)[O-] + [CH]=Cc1cccc(CO)c1 | 427
- C-C: [CH]=CC[N+](=O)[O-] + OCc1c[c]ccc1 | 491
- C-C: O=[N+]([O-])CC=Cc1c[c]ccc1 + [CH2]O | 416
- C-O: [CH2]c1cccc(C=CC[N+](=O)[O-])c1 + hydroxyl radical, [OH] | 340
- C-H: O=[N+]([O-])[CH]C=Cc1cccc(CO)c1 + hydrogen atom, [H] | 331
- C-H: O=[N+]([O-])C[C]=Cc1cccc(CO)c1 + hydrogen atom, [H] | 465
- C-H: O=[N+]([O-])CC=[C]c1cccc(CO)c1 + hydrogen atom, [H] | 437
- C-H: O=[N+]([O-])CC=Cc1[c]ccc(CO)c1 + hydrogen atom, [H] | 471
- C-H: O=[N+]([O-])CC=Cc1c[c]cc(CO)c1 + hydrogen atom, [H] | 472
- C-H: O=[N+]([O-])CC=Cc1cc[c]c(CO)c1 + hydrogen atom, [H] | 473
- C-H: O=[N+]([O-])CC=Cc1cccc([CH]O)c1 + hydrogen atom, [H] | 347
- O-H: [O]Cc1cccc(C=CC[N+](=O)[O-])c1 + hydrogen atom, [H] | 439
- C-H: O=[N+]([O-])CC=Cc1[c]c(CO)ccc1 + hydrogen atom, [H] | 465
- C-N: O=[N+][O-] + [CH2]C=Cc1cccc(CO)c1 | 175

**O=[N+]([O-])CC=Cc1cccc(O)c1**

- C-C: [CH2][N+](=O)[O-] + [CH]=Cc1cccc(O)c1 | 422
- C-C: [CH]=CC[N+](=O)[O-] + Oc1c[c]ccc1 | 492
- C-O: O=[N+]([O-])CC=Cc1c[c]ccc1 + hydroxyl radical, [OH] | 467
- C-H: O=[N+]([O-])[CH]C=Cc1cccc(O)c1 + hydrogen atom, [H] | 331
- C-H: O=[N+]([O-])C[C]=Cc1cccc(O)c1 + hydrogen atom, [H] | 465
- C-H: O=[N+]([O-])CC=[C]c1cccc(O)c1 + hydrogen atom, [H] | 437
- C-H: O=[N+]([O-])CC=Cc1[c]ccc(O)c1 + hydrogen atom, [H] | 475
- C-H: O=[N+]([O-])CC=Cc1c[c]cc(O)c1 + hydrogen atom, [H] | 473
- C-H: O=[N+]([O-])CC=Cc1cc[c]c(O)c1 + hydrogen atom, [H] | 476
- O-H: [O]c1cccc(C=CC[N+](=O)[O-])c1 + hydrogen atom, [H] | 370
- C-H: O=[N+]([O-])CC=Cc1[c]c(O)ccc1 + hydrogen atom, [H] | 472
- C-N: O=[N+][O-] + [CH2]C=Cc1cccc(O)c1 | 174

**O=[N+]([O-])CC=Cc1cccc(S)c1**

- C-C: [CH2][N+](=O)[O-] + [CH]=Cc1cccc(S)c1 | 421
- C-C: [CH]=CC[N+](=O)[O-] + Sc1c[c]ccc1 | 491
- C-S: O=[N+]([O-])CC=Cc1c[c]ccc1 + sulfanyl radical, [SH] | 367
- C-H: O=[N+]([O-])[CH]C=Cc1cccc(S)c1 + hydrogen atom, [H] | 331
- C-H: O=[N+]([O-])C[C]=Cc1cccc(S)c1 + hydrogen atom, [H] | 466
- C-H: O=[N+]([O-])CC=[C]c1cccc(S)c1 + hydrogen atom, [H] | 438
- C-H: O=[N+]([O-])CC=Cc1[c]ccc(S)c1 + hydrogen atom, [H] | 473
- C-H: O=[N+]([O-])CC=Cc1c[c]cc(S)c1 + hydrogen atom, [H] | 472
- C-H: O=[N+]([O-])CC=Cc1cc[c]c(S)c1 + hydrogen atom, [H] | 474
- S-H: O=[N+]([O-])CC=Cc1cccc([S])c1 + hydrogen atom, [H] | 338
- C-H: O=[N+]([O-])CC=Cc1[c]c(S)ccc1 + hydrogen atom, [H] | 470
- C-N: O=[N+][O-] + [CH2]C=Cc1cccc(S)c1 | 174